## Electron affinities of radicals (computed, gas phase, 298.15 K, machine-learned potential, ±0.5 kcal/mol)

radical: anion, electron affinity (kcal/mol)
- CC(=O)[C](N)C(=O)NCBr: CC(=O)[C-](N)C(=O)NCBr, 58.4
- [CH2]C(=O)C(N)C(=O)NCBr: [CH2-]C(=O)C(N)C(=O)NCBr, 62.3
- CC(=O)C(N)C(=O)[N]CBr: CC(=O)C(N)C(=O)[N-]CBr, 89.1